Enthalpies of isomers (calculated, isolated molecules, 298.15 K)

C5H10F2NP (±0.19 kcal/mol)

isomer: enthalpy above the lowest of these (kcal/mol)
CP(C)[N@]1C[C@H]1C(F)F: 0.0
CP(C)[N@]1C[C@@H]1C(F)F: 2.6

C8H12ClN3OS2 (±0.2 kcal/mol)

CC(C)[C@]1(Cl)CSC[C@H]1Sc1nnno1: 0.0
CC(C)[C@]1(Cl)CSC[C@@H]1Sc1nnno1: 1.0

C10H14O5 (±0.2 kcal/mol)

C=C[C@H](CC(=O)O)OC/C=C/CC(=O)O: 0.0
C=C[C@H](CC(=O)O)OC/C=C\CC(=O)O: 1.5

C13H15F (±0.6 kcal/mol)

C=C[C@H](F)C[C@H](C=C)c1ccccc1: 0.0
C=CCC[C@H](C=C)c1ccc(F)cc1: 0.5
CC(C)(C)C=C=Cc1ccc(F)cc1: 1.8
CC(C)CC=C=Cc1ccc(F)cc1: 4.5
CC(C)(C)C#CCc1ccc(F)cc1: 6.1

C9H16ClN (±0.2 kcal/mol)

Cl[C@]12CCCC[C@@H]1NCCC2: 0.0
Cl[C@]12CCCC[C@H]1NCCC2: 1.2

C7H9ClN2OS (±0.5 kcal/mol)

N[C@H](Cl)C(=O)NCc1cccs1: 0.0
N[C@H](C(=O)NCCl)c1cccs1: 0.9
N#C[C@H](Cl)[C@H]1CS[C@H](/C=N/O)C1: 50.4

C10H10ClNO2 (±0.2 kcal/mol)

Cc1ccc(/C=N/OC(=O)CCl)cc1: 0.0
Cc1ccc(/C=N\OC(=O)CCl)cc1: 1.9

C17H18N2O2 (±0.3 kcal/mol)

C#C[C@](CCc1cccnc1)(C(C)=O)[C@H]1C[C@@]1(C#N)OC: 0.0
C#C[C@](CCc1cccnc1)(C(C)=O)[C@H]1C[C@]1(C#N)OC: 0.2
C#C[C@](CCc1cccnc1)(C(C)=O)[C@@H]1C[C@]1(C#N)OC: 0.5
C#C[C@](CCc1cccnc1)(C(C)=O)[C@@H]1C[C@@]1(C#N)OC: 0.7